## Electron affinities of radicals (calculated, gas phase, 298.15 K, ±0.5 kcal/mol)

radical,anion,electron affinity (kcal/mol)
[CH2]S(=O)C1C2CCCC21,[CH2-]S(=O)C1C2CCCC21,41.1
CS(=O)[C]1C2CCCC12,CS(=O)[C-]1C2CCCC12,42.5